Conformers of Fc1[nH]c(/N=N/c2ccccc2)nc1/N=N/c1cnns1, computed (isolated molecules, atoms numbered as in the SMILES, hydrogens last, from a machine-learned potential, ±0.1 kcal/mol)

conformer,shape,energy above the lowest (kcal/mol)
1,N3-C4-N5-N6 0°; N5-N6-C7-C8 -180°; N13-C14-N15-N16 1°; N15-N16-C17-C18 -180°,0.00
2,N3-C4-N5-N6 1°; N5-N6-C7-C8 1°; N13-C14-N15-N16 180°; N15-N16-C17-C18 -180°,0.57
3,N3-C4-N5-N6 0°; N5-N6-C7-C8 1°; N13-C14-N15-N16 -1°; N15-N16-C17-C18 -6°,2.58